Tautomeric equilibria, calculated (isolated molecules, 298.15 K, ±0.009 to 0.03 eV):

{"tautomer_a": "S=C1CC=CN=C1C1CC1", "tautomer_b": "Sc1cccnc1C1CC1", "delta_h_a_to_b_ev": -1.164, "delta_g_a_to_b_ev": -1.159}
{"tautomer_a": "CC(C)=S", "tautomer_b": "C=C(C)S", "delta_h_a_to_b_ev": 0.124, "delta_g_a_to_b_ev": 0.119}
{"tautomer_a": "NCC1COC(=C(O)O)C1", "tautomer_b": "NCC1COC(C(=O)O)C1", "delta_h_a_to_b_ev": -1.075, "delta_g_a_to_b_ev": -1.044}
{"tautomer_a": "C=C(O)C1CC(Cc2ccccc2)CO1", "tautomer_b": "CC(=O)C1CC(Cc2ccccc2)CO1", "delta_h_a_to_b_ev": -0.460, "delta_g_a_to_b_ev": -0.490}
{"tautomer_a": "CC(O)=C1CC(Cc2ccccc2)CO1", "tautomer_b": "CC(=O)C1CC(Cc2ccccc2)CO1", "delta_h_a_to_b_ev": -0.264, "delta_g_a_to_b_ev": -0.283}
{"tautomer_a": "CS(=O)(=O)C=C(O)c1cccc(C(N)=O)c1", "tautomer_b": "CS(=O)(=O)CC(=O)c1cccc(C(N)=O)c1", "delta_h_a_to_b_ev": -0.216, "delta_g_a_to_b_ev": -0.219}
{"tautomer_a": "CS(=O)(=O)C=C(O)c1cccc(C(=N)O)c1", "tautomer_b": "CS(=O)(=O)CC(=O)c1cccc(C(N)=O)c1", "delta_h_a_to_b_ev": -0.732, "delta_g_a_to_b_ev": -0.744}
{"tautomer_a": "CS(=O)(=O)CC(=O)c1cccc(C(=N)O)c1", "tautomer_b": "CS(=O)(=O)CC(=O)c1cccc(C(N)=O)c1", "delta_h_a_to_b_ev": -0.546, "delta_g_a_to_b_ev": -0.547}
{"tautomer_a": "CS(=O)(=O)C=NOC(O)=CC=O", "tautomer_b": "CS(=O)(=O)C=NOC(=O)CC=O", "delta_h_a_to_b_ev": -0.183, "delta_g_a_to_b_ev": -0.256}
{"tautomer_a": "CS(=O)(=O)C=NOC(=O)C=CO", "tautomer_b": "CS(=O)(=O)C=NOC(=O)CC=O", "delta_h_a_to_b_ev": 0.173, "delta_g_a_to_b_ev": 0.117}
{"tautomer_a": "CC(C)CC(O)=CC(C)(C)C", "tautomer_b": "CC(C)C=C(O)CC(C)(C)C", "delta_h_a_to_b_ev": -0.053, "delta_g_a_to_b_ev": -0.052}
{"tautomer_a": "CC(C)CC(=O)CC(C)(C)C", "tautomer_b": "CC(C)C=C(O)CC(C)(C)C", "delta_h_a_to_b_ev": 0.480, "delta_g_a_to_b_ev": 0.464}
{"tautomer_a": "C#CCN=C(O)C(N)C(C)=O", "tautomer_b": "C#CCNC(=O)C(N)C(C)=O", "delta_h_a_to_b_ev": -0.559, "delta_g_a_to_b_ev": -0.572}
{"tautomer_a": "C#CCNC(=O)C(N)C(=C)O", "tautomer_b": "C#CCNC(=O)C(N)C(C)=O", "delta_h_a_to_b_ev": -0.592, "delta_g_a_to_b_ev": -0.621}
{"tautomer_a": "C#CCNC(=O)C(=N)C(C)O", "tautomer_b": "C#CCNC(=O)C(N)C(C)=O", "delta_h_a_to_b_ev": -0.372, "delta_g_a_to_b_ev": -0.395}
{"tautomer_a": "C#CCNC(O)C(=N)C(C)=O", "tautomer_b": "C#CCNC(=O)C(N)C(C)=O", "delta_h_a_to_b_ev": -1.073, "delta_g_a_to_b_ev": -1.095}
{"tautomer_a": "C=CCN=CCC(F)(F)F", "tautomer_b": "C=CCNC=CC(F)(F)F", "delta_h_a_to_b_ev": 0.076, "delta_g_a_to_b_ev": 0.079}
{"tautomer_a": "CSCOC(O)=CF", "tautomer_b": "CSCOC(=O)CF", "delta_h_a_to_b_ev": -1.153, "delta_g_a_to_b_ev": -1.163}
{"tautomer_a": "CSc1ccc[nH]c1=O", "tautomer_b": "CSc1cccnc1O", "delta_h_a_to_b_ev": 0.030, "delta_g_a_to_b_ev": 0.034}
{"tautomer_a": "O=C1COC=C1Br", "tautomer_b": "Oc1cocc1Br", "delta_h_a_to_b_ev": 0.145, "delta_g_a_to_b_ev": 0.149}